**Calculated conformers (gas phase, atoms numbered as in the SMILES, hydrogens last, ±0.1 kcal/mol)**

CN(C)CC#C[C@H]1C[C@@H](CN)[C@H]1NNC(N)=O

| conformer | shape | relative energy (kcal/mol) |
| --- | --- | --- |
| 1 | C1-N2-C4-C5 -67°; C8-C9-C10-N11 59°; C9-C10-N11-H32 -177°; C9-C12-N13-N14 170°; C12-N13-N14-C15 91°; hydrogen bond N13-H···N11 2.10 Å | 0.00 |
| 2 | C1-N2-C4-C5 -63°; C8-C9-C10-N11 171°; C9-C10-N11-H32 55°; C9-C12-N13-N14 -92°; C12-N13-N14-C15 -74°; hydrogen bond N14-H···N11 2.06 Å | 1.49 |
| 3 | C1-N2-C4-C5 -63°; C8-C9-C10-N11 177°; C9-C10-N11-H32 65°; C9-C12-N13-N14 -89°; C12-N13-N14-C15 -92° | 2.89 |
| 4 | C1-N2-C4-C5 -65°; C8-C9-C10-N11 48°; C9-C10-N11-H32 -63°; C9-C12-N13-N14 -173°; C12-N13-N14-C15 -146° | 3.59 |
| 5 | C1-N2-C4-C5 62°; C8-C9-C10-N11 -68°; C9-C10-N11-H32 66°; C9-C12-N13-N14 -85°; C12-N13-N14-C15 149° | 3.60 |

CN(C)CC(=O)[C@H]1CCCN1

| conformer | shape | relative energy (kcal/mol) |
| --- | --- | --- |
| 1 | C1-N2-C4-C5 74°; N2-C4-C5-O6 -152°; C4-C5-C7-C8 67°; hydrogen bond N11-H···O6 2.12 Å | 0.00 |
| 2 | C1-N2-C4-C5 70°; N2-C4-C5-O6 -146°; C4-C5-C7-C8 72°; hydrogen bond N11-H···O6 2.14 Å | 0.00 |
| 3 | C1-N2-C4-C5 -69°; N2-C4-C5-O6 12°; C4-C5-C7-C8 82°; hydrogen bond N11-H···O6 2.16 Å | 1.02 |
| 4 | C1-N2-C4-C5 68°; N2-C4-C5-O6 11°; C4-C5-C7-C8 84°; hydrogen bond N11-H···O6 2.16 Å | 1.15 |
| 5 | C1-N2-C4-C5 74°; N2-C4-C5-O6 -102°; C4-C5-C7-C8 -142°; hydrogen bond N11-H···N2 2.23 Å | 1.78 |

CN(C)CC(=O)N[C@](N)(c1nc[nH]n1)P(C)C

| conformer | shape | relative energy (kcal/mol) |
| --- | --- | --- |
| 1 | C1-N2-C4-C5 -162°; N2-C4-C5-O6 -156°; C4-C5-N7-C8 -173°; C5-N7-C8-N9 -51°; N7-C8-N9-H27 45°; hydrogen bond N9-H···O6 2.17 Å | 0.00 |
| 2 | C1-N2-C4-C5 -162°; N2-C4-C5-O6 -157°; C4-C5-N7-C8 174°; C5-N7-C8-N9 58°; N7-C8-N9-H27 -53°; hydrogen bond N9-H···O6 2.15 Å | 0.75 |
| 3 | C1-N2-C4-C5 -79°; N2-C4-C5-O6 163°; C4-C5-N7-C8 -174°; C5-N7-C8-N9 -41°; N7-C8-N9-H27 42°; hydrogen bond N9-H···O6 2.10 Å | 0.78 |
| 4 | C1-N2-C4-C5 -161°; N2-C4-C5-O6 -159°; C4-C5-N7-C8 170°; C5-N7-C8-N9 63°; N7-C8-N9-H27 -168°; hydrogen bond N9-H···O6 2.19 Å | 1.01 |
| 5 | C1-N2-C4-C5 65°; N2-C4-C5-O6 -74°; C4-C5-N7-C8 178°; C5-N7-C8-N9 -43°; N7-C8-N9-H27 -174°; hydrogen bond N7-H···N11 2.16 Å; hydrogen bond N9-H···O6 2.17 Å | 5.37 |

CN(C)CC(=O)N[C@]12O[C@H](C(C)(C)CS(N)(=O)=O)C[C@@]1(C)[N@@]2CN

| conformer | shape | relative energy (kcal/mol) |
| --- | --- | --- |
| 1 | C1-N2-C4-C5 -162°; N2-C4-C5-O6 -159°; C4-C5-N7-C8 179°; C5-N7-C8-O9 -86°; O9-C10-C11-C12 70° | 0.00 |
| 2 | C1-N2-C4-C5 -73°; N2-C4-C5-O6 -51°; C4-C5-N7-C8 174°; C5-N7-C8-O9 85°; O9-C10-C11-C12 -180°; hydrogen bond N16-H···O6 2.08 Å | 1.92 |
| 3 | C1-N2-C4-C5 162°; N2-C4-C5-O6 155°; C4-C5-N7-C8 179°; C5-N7-C8-O9 87°; O9-C10-C11-C12 174° | 2.49 |
| 4 | C1-N2-C4-C5 73°; N2-C4-C5-O6 -151°; C4-C5-N7-C8 -171°; C5-N7-C8-O9 -82°; O9-C10-C11-C12 -64° | 3.03 |
| 5 | C1-N2-C4-C5 178°; N2-C4-C5-O6 -126°; C4-C5-N7-C8 -1°; C5-N7-C8-O9 -95°; O9-C10-C11-C12 -171° | 3.58 |